## Geometry and vibrations, computed (gas phase, Å, at the energy minimum)

### O=C(Oc1ncn(/C=N/[C@@H]2Oc3c[nH]cc3S2)n1)c1ccco1, C13H9N5O4S

Vibrational wavenumbers, cm⁻¹: 15, 19, 26, 37, 66, 70, 84, 103, 135, 155, 185, 195, 222, 285, 316, 327, 345, 371, 398, 412, 442, 476, 494, 550, 574, 603, 607, 620, 642, 645, 659, 695, 710, 718, 762, 764, 770, 774, 817, 857, 872, 874, 895, 900, 903, 922, 946, 976, 1002, 1023, 1034, 1040, 1051, 1061, 1064, 1106, 1122, 1163, 1209, 1235, 1247, 1251, 1264, 1276, 1312, 1324, 1361, 1371, 1396, 1434, 1434, 1461, 1474, 1497, 1516, 1548, 1577, 1616, 1638, 1724, 1832, 3140, 3175, 3266, 3280, 3284, 3287, 3290, 3293, 3700
Zero-point energy: 6.051 eV
Entropy at 298.15 K (vibrations below 60 cm^-1 counted as 60): 596.4 J/(mol K)
Rotational constants (GHz): 0.595, 0.088, 0.082

32
O=C(Oc1ncn(/C=N/[C@@H]2Oc3c[nH]cc3S2)n1)c1ccco1
H 3.0580 -1.0320 -1.0757
C 0.8911 -4.3381 0.0542
H 0.1083 -3.6732 4.6206
H -1.3181 6.9886 -3.1038
H 1.2044 -5.0999 -0.6522
C 0.8276 1.1389 -1.4250
O 0.7072 3.0501 0.3678
H -0.5536 -2.1660 -0.2977
C -0.3295 -3.7684 3.6449
N 1.3506 -3.0590 -0.4107
C 0.2008 -4.1405 2.4354
H -0.8108 7.5511 -0.4781
C 0.3416 3.2838 -0.7451
H -0.6281 4.3400 -3.3616
S 1.6853 -4.6768 1.6953
O -0.5166 -4.4460 0.2074
C -0.1552 4.5577 -1.2525
N -1.6621 -3.5157 3.4274
O 0.3239 2.3545 -1.7583
H -2.9915 -3.5341 1.7336
C 0.5114 -2.1201 -0.4963
N 0.9422 -0.8500 -0.8907
H -2.2979 -3.1906 4.1293
C -0.6987 6.6459 -1.0453
C -0.8394 -4.0914 1.4895
N 2.1535 0.8653 -1.5011
C -0.5818 4.9568 -2.4827
N 0.0420 0.1545 -1.0654
C -0.9386 6.3286 -2.3452
O -0.2217 5.5815 -0.3640
C 2.1915 -0.4009 -1.1544
C -1.9957 -3.6945 2.1005

### C=C[C@@H](N/C=C/O)N(C)C, C7H14N2O

Vibrational wavenumbers, cm⁻¹: 53, 68, 79, 104, 125, 233, 248, 258, 268, 289, 319, 348, 373, 399, 415, 472, 550, 630, 691, 756, 817, 864, 933, 952, 953, 1027, 1042, 1071, 1108, 1114, 1125, 1162, 1193, 1204, 1234, 1263, 1305, 1315, 1327, 1338, 1378, 1401, 1436, 1461, 1465, 1491, 1493, 1509, 1512, 1527, 1689, 1732, 2959, 2966, 2975, 3072, 3081, 3118, 3140, 3140, 3160, 3180, 3201, 3234, 3550, 3834
Zero-point energy: 5.686 eV
Entropy at 298.15 K (vibrations below 60 cm^-1 counted as 60): 450.8 J/(mol K)
Rotational constants (GHz): 2.004, 0.683, 0.588

24
C=C[C@@H](N/C=C/O)N(C)C
H 3.5508 1.0463 1.3120
H 1.7072 -0.5181 1.6798
H 0.3426 -2.6939 -2.6940
N -0.7477 0.6857 0.6031
C -1.0589 0.0867 1.8918
H 0.0891 2.4899 1.3787
H -2.0723 0.3685 2.1739
C 1.6828 0.1804 0.8508
H -0.3810 0.4172 2.6906
H -1.6570 2.4921 1.0739
H 2.6813 1.7274 -0.1694
O -1.5390 -2.4631 -3.4314
H -0.5297 2.5634 -0.2843
H -1.0068 -0.9958 1.8078
N 0.1953 -1.2399 -0.3930
H -1.7023 -0.9002 -1.2315
C 2.6914 1.0282 0.6572
C -0.6994 2.1313 0.7015
C 0.4575 0.1441 -0.0203
C -0.7660 -1.4130 -1.4114
H -2.3512 -2.0113 -3.1914
H 1.0590 -1.7179 -0.6092
H 0.6409 0.7750 -0.9002
C -0.5866 -2.1829 -2.4852

### CC(=O)/N=C/C=C\c1ccncc1, C10H10N2O

Vibrational wavenumbers, cm⁻¹: 33, 40, 60, 110, 118, 139, 188, 227, 274, 353, 387, 414, 428, 517, 535, 617, 633, 673, 700, 750, 783, 815, 867, 891, 893, 985, 999, 1006, 1006, 1008, 1024, 1066, 1092, 1108, 1123, 1214, 1237, 1244, 1248, 1282, 1360, 1368, 1401, 1436, 1450, 1475, 1483, 1529, 1593, 1637, 1650, 1680, 1763, 3057, 3095, 3129, 3160, 3175, 3175, 3178, 3194, 3194, 3204
Zero-point energy: 4.927 eV
Entropy at 298.15 K (vibrations below 60 cm^-1 counted as 60): 461.4 J/(mol K)
Rotational constants (GHz): 1.760, 0.365, 0.320

23
CC(=O)/N=C/C=C\c1ccncc1
H 3.8891 -2.3065 0.3280
H -2.1598 4.3871 0.8442
C -2.0455 3.3193 0.7115
N -2.5958 2.5489 1.6542
C -1.3646 2.8221 -0.3900
H 3.4173 -3.5713 1.5001
C -1.8052 0.6317 0.4340
N 1.4722 -1.9644 -0.7216
C 0.7605 -0.9099 -0.5775
H 0.4808 -0.5599 0.4162
O 0.9665 -2.8675 1.3381
C 1.7899 -2.6509 0.4794
C -1.2150 1.4417 -0.5370
H -2.9339 0.6143 2.2584
H -0.9454 3.5005 -1.1208
C 0.3406 -0.1410 -1.7361
H 0.7808 -0.4420 -2.6772
C -0.4951 0.9131 -1.7039
H -1.7763 -0.4456 0.3570
C -2.4719 1.2294 1.4972
H 3.3578 -3.8709 -0.2560
H -0.6560 1.4543 -2.6290
C 3.2088 -3.1325 0.5306

### CC(=O)/N=C\C=C\c1ccncc1, C10H10N2O

Vibrational wavenumbers, cm⁻¹: 23, 35, 62, 85, 103, 135, 157, 236, 295, 330, 364, 382, 455, 527, 546, 606, 641, 676, 697, 746, 807, 820, 867, 874, 887, 961, 979, 996, 1005, 1008, 1020, 1069, 1091, 1109, 1153, 1228, 1234, 1245, 1265, 1300, 1334, 1366, 1396, 1422, 1446, 1475, 1483, 1531, 1600, 1642, 1668, 1688, 1760, 3054, 3111, 3128, 3145, 3172, 3174, 3179, 3192, 3194, 3206
Zero-point energy: 4.921 eV
Entropy at 298.15 K (vibrations below 60 cm^-1 counted as 60): 466.2 J/(mol K)
Rotational constants (GHz): 2.186, 0.313, 0.287

23
CC(=O)/N=C\C=C\c1ccncc1
N -3.0746 2.3450 -2.0685
C 3.0679 -1.3356 0.7820
O 3.5531 -0.2737 0.4657
H 3.9026 -3.2913 0.8093
C -1.7681 2.1054 -2.2291
H 1.0177 -0.0529 -0.1014
H -4.6871 2.0966 -0.8206
C 1.0524 -0.9486 1.8887
H 4.0137 -2.4546 -0.7601
H -1.3772 0.0172 1.8120
C -0.8344 0.2189 0.8937
H -3.4434 0.8679 0.9323
C 0.4296 -0.2237 0.7901
C -0.9841 1.4268 -1.3092
H 2.4672 -3.1425 -0.1885
H -1.3270 2.4809 -3.1430
C -2.9324 1.2058 0.0409
H 0.4554 -1.0614 2.7916
C 3.3876 -2.6391 0.1063
C -1.5726 0.9522 -0.1344
N 2.2161 -1.4751 1.8936
C -3.6309 1.8951 -0.9431
H 0.0686 1.2866 -1.5081